## Computed conformers (isolated molecules, atoms numbered as in the SMILES, hydrogens last, ±0.1 kcal/mol)

### CO[C@H]1ON[C@H]2C[C@H](C(=O)N3CNC[C@H]4CCCNC[C@@H]43)C[C@H]12

conformer	shape	energy above the lowest (kcal/mol)
1	C1-O2-C3-O4 66°; C7-C8-C9-O10 -85°; C8-C9-N11-C12 -173°	0.00
2	C1-O2-C3-O4 65°; C7-C8-C9-O10 -15°; C8-C9-N11-C12 8°	0.00
3	C1-O2-C3-O4 67°; C7-C8-C9-O10 -90°; C8-C9-N11-C12 -174°	0.44
4	C1-O2-C3-O4 66°; C7-C8-C9-O10 -101°; C8-C9-N11-C12 1°	0.46
5	C1-O2-C3-O4 65°; C7-C8-C9-O10 -3°; C8-C9-N11-C12 -172°	1.18

### CO[C@H]1ON[C@@H]2C[C@H](C(=O)N3CNC[C@H]4CCCNC[C@@H]43)C[C@@H]12

conformer	shape	energy above the lowest (kcal/mol)
1	C1-O2-C3-O4 64°; C7-C8-C9-O10 -85°; C8-C9-N11-C12 -32°	0.00
2	C1-O2-C3-O4 63°; C7-C8-C9-O10 -2°; C8-C9-N11-C12 -30°	0.56
3	C1-O2-C3-O4 62°; C7-C8-C9-O10 -22°; C8-C9-N11-C12 7°	0.71
4	C1-O2-C3-O4 63°; C7-C8-C9-O10 -99°; C8-C9-N11-C12 9°	2.91

### CO[C@H]1OO[C@H]2CCCC[C@]12[Si](C)(C)C[C@H](O)c1ccnnc1

conformer	shape	energy above the lowest (kcal/mol)
1	C1-O2-C3-O4 62°; C10-C11-Si12-C13 172°; C11-Si12-C15-C16 42°; Si12-C15-C16-O17 -77°; C15-C16-O17-H46 6°; O5 on C6 equatorial; Si12 on C11 axial; C3 on C11 equatorial; hydrogen bond O17-H···O2 1.86 Å	0.00
2	C1-O2-C3-O4 64°; C10-C11-Si12-C13 -171°; C11-Si12-C15-C16 107°; Si12-C15-C16-O17 -63°; C15-C16-O17-H46 177°; O5 on C6 equatorial; Si12 on C11 axial; C3 on C11 equatorial	1.48
3	C1-O2-C3-O4 63°; C10-C11-Si12-C13 -165°; C11-Si12-C15-C16 -159°; Si12-C15-C16-O17 -164°; C15-C16-O17-H46 -58°; O5 on C6 equatorial; Si12 on C11 axial; C3 on C11 equatorial	1.53
4	C1-O2-C3-O4 68°; C10-C11-Si12-C13 74°; C11-Si12-C15-C16 83°; Si12-C15-C16-O17 180°; C15-C16-O17-H46 52°; O5 on C6 equatorial; Si12 on C11 axial; C3 on C11 equatorial	2.28
5	C1-O2-C3-O4 62°; C10-C11-Si12-C13 -42°; C11-Si12-C15-C16 -145°; Si12-C15-C16-O17 -171°; C15-C16-O17-H46 -174°; O5 on C6 equatorial; Si12 on C11 axial; C3 on C11 equatorial	2.67